Computed effects of one substituent (isolated molecules, 298.15 K, ±0.02 eV)

Bond dissociation enthalpy

substituent: molecule; product; bond dissociation enthalpy (eV)
mercapto: CC(=O)CNS(=O)(=O)CS; [CH2]C(C)=O + [NH]S(=O)(=O)CS; 3.699
chloro: CC(=O)CNS(=O)(=O)CCl; [CH2]C(C)=O + [NH]S(=O)(=O)CCl; 3.725
amino: CC(=O)CNS(=O)(=O)CN; [CH2]C(C)=O + [NH]S(=O)(=O)CN; 3.666
benzyl: CC(=O)CNS(=O)(=O)CCc1ccccc1; [CH2]C(C)=O + [NH]S(=O)(=O)CCc1ccccc1; 3.657
isopropyl: CC(=O)CNS(=O)(=O)CC(C)C; [CH2]C(C)=O + CC(C)CS([NH])(=O)=O; 3.617
methoxycarbonyl: COC(=O)CS(=O)(=O)NCC(C)=O; COC(=O)CS([NH])(=O)=O + [CH2]C(C)=O; 3.751
nitro: CC(=O)CNS(=O)(=O)C[N+](=O)[O-]; [CH2]C(C)=O + [NH]S(=O)(=O)C[N+](=O)[O-]; 3.864
dimethylamino: CC(=O)CNS(=O)(=O)CN(C)C; [CH2]C(C)=O + CN(C)CS([NH])(=O)=O; 3.761

bromo: CC(=O)OC(CBr)c1ccccc1; CC(=O)OC([CH]Br)c1ccccc1 + [H]; 4.333
mercapto: CC(=O)OC(CS)c1ccccc1; CC(=O)OC([CH]S)c1ccccc1 + [H]; 4.080
methoxy: COCC(OC(C)=O)c1ccccc1; CO[CH]C(OC(C)=O)c1ccccc1 + [H]; 4.128
dimethylamino: CC(=O)OC(CN(C)C)c1ccccc1; CC(=O)OC([CH]N(C)C)c1ccccc1 + [H]; 3.973
methylthio: CSCC(OC(C)=O)c1ccccc1; CS[CH]C(OC(C)=O)c1ccccc1 + [H]; 4.064
methylsulfonyl: CC(=O)OC(CS(C)(=O)=O)c1ccccc1; CC(=O)OC([CH]S(C)(=O)=O)c1ccccc1 + [H]; 4.416
H: CC(=O)OC(C)c1ccccc1; [CH2]C(OC(C)=O)c1ccccc1 + [H]; 4.465

Proton affinity

substituent: molecule; product; proton affinity (eV)
ethyl: CCC1CN(OC)CCO1; CCC1CN(OC)CC[OH+]1; 8.623
tert-butyl: CON1CCOC(C(C)(C)C)C1; CON1CC[OH+]C(C(C)(C)C)C1; 8.667
chloro: CON1CCOC(Cl)C1; CON1CC[OH+]C(Cl)C1; 8.123
bromo: CON1CCOC(Br)C1; CON1CC[OH+]C(Br)C1; 8.157
mercapto: CON1CCOC(S)C1; CON1CC[OH+]C(S)C1; 8.530
benzyl: CON1CCOC(Cc2ccccc2)C1; CON1CC[OH+]C(Cc2ccccc2)C1; 8.887
methoxy: COC1CN(OC)CCO1; COC1CN(OC)CC[OH+]1; 8.597
formyl: CON1CCOC(C=O)C1; CON1CC[OH+]C(C=O)C1; 8.479